## Conformers, calculated (isolated molecules, atoms numbered as in the SMILES, hydrogens last, machine-learned potential, ±0.1 kcal/mol)

### NN[C@H]1[C@]23CC[C@@H]2CN[C@H](OC(F)(F)F)CC[C@H]3CNC[C@]1(N)Cl

| conformer | shape | energy above the lowest (kcal/mol) |
| --- | --- | --- |
| 1 | H25-N1-N2-C3 85°; N1-N2-C3-C4 130°; N9-C10-O11-C12 90°; C10-O11-C12-F13 -55°; C21-C22-N23-H48 43°; hydrogen bond N2-H···N23 2.17 Å | 0.00 |
| 2 | H25-N1-N2-C3 16°; N1-N2-C3-C4 168°; N9-C10-O11-C12 87°; C10-O11-C12-F13 -175°; C21-C22-N23-H48 -46° | 0.27 |
| 3 | H25-N1-N2-C3 -85°; N1-N2-C3-C4 138°; N9-C10-O11-C12 88°; C10-O11-C12-F13 -55°; C21-C22-N23-H48 37°; hydrogen bond N2-H···N23 2.21 Å | 0.96 |
| 4 | H25-N1-N2-C3 96°; N1-N2-C3-C4 -88°; N9-C10-O11-C12 171°; C10-O11-C12-F13 -157°; C21-C22-N23-H48 45°; hydrogen bond N1-H···N23 1.97 Å; hydrogen bond N23-H···N20 2.26 Å | 6.43 |

### NN[C@H]1[C@H](N)[C@@H](Cl)CC[C@H](NC(=O)[C@H](F)Br)[C@@]1(O)CF

| conformer | shape | energy above the lowest (kcal/mol) |
| --- | --- | --- |
| 1 | H21-N1-N2-C3 -100°; N1-N2-C3-C4 142°; C3-C4-N5-H26 -68°; C9-C10-N11-C12 -63°; C10-N11-C12-O13 -6°; hydrogen bond O18-H···O13 1.89 Å | 0.00 |
| 2 | H21-N1-N2-C3 91°; N1-N2-C3-C4 -49°; C3-C4-N5-H26 -71°; C9-C10-N11-C12 82°; C10-N11-C12-O13 -1° | 0.03 |
| 3 | H21-N1-N2-C3 83°; N1-N2-C3-C4 141°; C3-C4-N5-H26 66°; C9-C10-N11-C12 103°; C10-N11-C12-O13 -1°; hydrogen bond O18-H···N5 1.89 Å | 1.69 |
| 4 | H21-N1-N2-C3 143°; N1-N2-C3-C4 -73°; C3-C4-N5-H26 -77°; C9-C10-N11-C12 -62°; C10-N11-C12-O13 -10°; hydrogen bond O18-H···O13 1.86 Å | 2.58 |
| 5 | H21-N1-N2-C3 144°; N1-N2-C3-C4 69°; C3-C4-N5-H26 78°; C9-C10-N11-C12 -66°; C10-N11-C12-O13 -8°; hydrogen bond N5-H···O18 2.11 Å; hydrogen bond O18-H···O13 1.91 Å | 3.81 |

### NN[C@H]1[C@H](N)[C@@H](Cl)CC[C@H](NC(=O)[C@@H](F)Br)[C@]1(O)CF

| conformer | shape | energy above the lowest (kcal/mol) |
| --- | --- | --- |
| 1 | H21-N1-N2-C3 162°; N1-N2-C3-C4 139°; C3-C4-N5-H26 171°; C9-C10-N11-C12 56°; C10-N11-C12-O13 -3°; hydrogen bond N2-H···N5 2.04 Å | 0.00 |
| 2 | H21-N1-N2-C3 -155°; N1-N2-C3-C4 -63°; C3-C4-N5-H26 -70°; C9-C10-N11-C12 124°; C10-N11-C12-O13 -5° | 0.98 |
| 3 | H21-N1-N2-C3 144°; N1-N2-C3-C4 72°; C3-C4-N5-H26 166°; C9-C10-N11-C12 163°; C10-N11-C12-O13 -1°; hydrogen bond O18-H···O13 1.86 Å | 1.61 |
| 4 | H21-N1-N2-C3 88°; N1-N2-C3-C4 -64°; C3-C4-N5-H26 -72°; C9-C10-N11-C12 85°; C10-N11-C12-O13 7° | 1.75 |
| 5 | H21-N1-N2-C3 -108°; N1-N2-C3-C4 156°; C3-C4-N5-H26 -162°; C9-C10-N11-C12 81°; C10-N11-C12-O13 5°; hydrogen bond N2-H···N5 2.02 Å | 3.72 |

### NN[C@H]1[C@H](NS(=O)(=O)c2ccccn2)CNCN1C=O

| conformer | shape | energy above the lowest (kcal/mol) |
| --- | --- | --- |
| 1 | H21-N1-N2-C3 -152°; N1-N2-C3-C4 176°; C3-C4-N5-S6 144°; C4-N5-S6-O7 171°; N5-S6-C9-C10 -127°; hydrogen bond N1-H···O20 2.26 Å | 0.00 |
| 2 | H21-N1-N2-C3 152°; N1-N2-C3-C4 -60°; C3-C4-N5-S6 155°; C4-N5-S6-O7 -175°; N5-S6-C9-C10 -100°; hydrogen bond N1-H···O20 2.10 Å | 0.74 |
| 3 | H21-N1-N2-C3 -91°; N1-N2-C3-C4 -63°; C3-C4-N5-S6 170°; C4-N5-S6-O7 56°; N5-S6-C9-C10 -111°; hydrogen bond N1-H···O20 2.11 Å | 0.93 |
| 4 | H21-N1-N2-C3 29°; N1-N2-C3-C4 -177°; C3-C4-N5-S6 155°; C4-N5-S6-O7 -173°; N5-S6-C9-C10 151° | 2.87 |
| 5 | H21-N1-N2-C3 103°; N1-N2-C3-C4 85°; C3-C4-N5-S6 145°; C4-N5-S6-O7 -180°; N5-S6-C9-C10 127°; hydrogen bond N2-H···O20 1.89 Å | 3.34 |

### NN[C@H]1[C@@H](NS(=O)(=O)c2ccccn2)CNCN1C=O

| conformer | shape | energy above the lowest (kcal/mol) |
| --- | --- | --- |
| 1 | H21-N1-N2-C3 -85°; N1-N2-C3-C4 179°; C3-C4-N5-S6 -126°; C4-N5-S6-O7 177°; N5-S6-C9-C10 -145° | 0.00 |
| 2 | H21-N1-N2-C3 31°; N1-N2-C3-C4 174°; C3-C4-N5-S6 -119°; C4-N5-S6-O7 15°; N5-S6-C9-C10 -127° | 1.38 |
| 3 | H21-N1-N2-C3 -85°; N1-N2-C3-C4 179°; C3-C4-N5-S6 -128°; C4-N5-S6-O7 175°; N5-S6-C9-C10 -144° | 1.76 |
| 4 | H21-N1-N2-C3 76°; N1-N2-C3-C4 164°; C3-C4-N5-S6 -61°; C4-N5-S6-O7 -163°; N5-S6-C9-C10 120° | 1.94 |
| 5 | H21-N1-N2-C3 169°; N1-N2-C3-C4 -172°; C3-C4-N5-S6 -84°; C4-N5-S6-O7 -46°; N5-S6-C9-C10 -127°; hydrogen bond N2-H···N14 2.22 Å | 2.76 |

### NN[C@H]1[C@H](Nc2conc2C(N)=O)CC[C@H]1S(N)(=O)=O

| conformer | shape | energy above the lowest (kcal/mol) |
| --- | --- | --- |
| 1 | H21-N1-N2-C3 92°; N1-N2-C3-C4 81°; C3-C4-N5-C6 84°; C4-N5-C6-C7 -17°; N9-C10-C11-N12 -8°; hydrogen bond N2-H···O19 2.09 Å; hydrogen bond N5-H···O13 2.22 Å | 0.00 |
| 2 | H21-N1-N2-C3 38°; N1-N2-C3-C4 86°; C3-C4-N5-C6 84°; C4-N5-C6-C7 -21°; N9-C10-C11-N12 -7°; hydrogen bond N2-H···O20 2.22 Å; hydrogen bond N5-H···O13 2.15 Å | 2.00 |
| 3 | H21-N1-N2-C3 -153°; N1-N2-C3-C4 66°; C3-C4-N5-C6 171°; C4-N5-C6-C7 23°; N9-C10-C11-N12 8°; hydrogen bond N5-H···O13 2.27 Å | 2.27 |
| 4 | H21-N1-N2-C3 -145°; N1-N2-C3-C4 167°; C3-C4-N5-C6 172°; C4-N5-C6-C7 -22°; N9-C10-C11-N12 -8°; hydrogen bond N1-H···O19 2.20 Å; hydrogen bond N5-H···O13 2.17 Å | 2.32 |
| 5 | H21-N1-N2-C3 86°; N1-N2-C3-C4 170°; C3-C4-N5-C6 -58°; C4-N5-C6-C7 -19°; N9-C10-C11-N12 -4°; hydrogen bond N1-H···O20 2.27 Å; hydrogen bond N5-H···O13 2.10 Å | 4.02 |